**Tautomers, calculated (isolated molecules, 298.15 K, ±0.6 kcal/mol)**

| tautomer A | tautomer B | ΔH (A to B) (kcal/mol) | ΔG (A to B) (kcal/mol) |
| --- | --- | --- | --- |
| NCNC(=O)C1=CC=CC(=S)C1 | NCNC(=O)c1cccc(S)c1 | -24.5 | -24.5 |
| NCN=C(O)C1=CC=CC(=S)C1 | NCNC(=O)c1cccc(S)c1 | -33.8 | -34.3 |
| NCN=C(O)c1cccc(S)c1 | NCNC(=O)c1cccc(S)c1 | -10.8 | -11.2 |
| C=C(O)OC=C(O)c1cccc(N(C)C)c1 | CC(=O)OCC(=O)c1cccc(N(C)C)c1 | -35.3 | -35.6 |
| CC(=O)OC=C(O)c1cccc(N(C)C)c1 | CC(=O)OCC(=O)c1cccc(N(C)C)c1 | -9.8 | -9.4 |
| C=C(O)OCC(=O)c1cccc(N(C)C)c1 | CC(=O)OCC(=O)c1cccc(N(C)C)c1 | -26.6 | -27.5 |
| C#CC1CCCC(=C(C)O)C1 | C#CC1CCCC(C(C)=O)C1 | -11.6 | -11.4 |
| C#CC1CCCC(C(=C)O)C1 | C#CC1CCCC(C(C)=O)C1 | -11.4 | -11.9 |
| C=CC(CF)OC=CC=C(O)O | C=CC(CF)OC=CCC(=O)O | -17.3 | -18.2 |
| C=C(O)OC(CCCO)P(C)C | CC(=O)OC(CCCO)P(C)C | -27.3 | -26.9 |
| CC(O)=NC(C)CS | CC(=O)NC(C)CS | -12.0 | -12.2 |
| C=C(O)NC(C)CS | CC(=O)NC(C)CS | -25.4 | -26.1 |
| C=C(O)OC1=NC(=Cc2ccccc2)C=CN1 | CC(=O)Oc1nccc(Cc2ccccc2)n1 | -33.6 | -34.4 |
| C=C(O)Oc1nccc(Cc2ccccc2)n1 | CC(=O)Oc1nccc(Cc2ccccc2)n1 | -21.0 | -22.1 |
| C=C(O)OC1=NC=CC(=Cc2ccccc2)N1 | CC(=O)Oc1nccc(Cc2ccccc2)n1 | -32.4 | -33.4 |
| CC(=O)OC1=NC=CC(=Cc2ccccc2)N1 | CC(=O)Oc1nccc(Cc2ccccc2)n1 | -14.4 | -14.6 |
| CC(C)C(N=c1nncc[nH]1)c1ccccc1 | CC(C)C(Nc1nccnn1)c1ccccc1 | -21.2 | -21.0 |
| CC(C)C(N=c1nccn[nH]1)c1ccccc1 | CC(C)C(Nc1nccnn1)c1ccccc1 | -10.4 | -10.0 |